**Calculated bonds broken and formed (gas phase, 298.15 K, bond dissociation enthalpies in kcal/mol, from a machine-learned potential, ±0.6 kcal/mol)**

C=Cc1cccc(NC(=O)CSC)c1 + BrBr (bromine) → C=CBr + CSCC(=O)Nc1cccc(Br)c1: ΔH 0.4 kcal/mol
  broken: C-C in C=Cc1cccc(NC(=O)CSC)c1 116.1, Br-Br in BrBr (bromine) 46.0
  formed: C-Br in C=CBr 79.8, C-Br in CSCC(=O)Nc1cccc(Br)c1 81.9

CC(=O)CC(=O)Nc1cccc(Br)c1 + C (methane) → CNc1cccc(Br)c1 + CC(=O)CC=O: ΔH 29.5 kcal/mol
  broken: N-C in CC(=O)CC(=O)Nc1cccc(Br)c1 87.0, C-H in C (methane) 104.7
  formed: N-C in CNc1cccc(Br)c1 73.2, C-H in CC(=O)CC=O 89.0

CC(=O)CC(=O)Nc1cccc(C(C)=O)c1 + N (ammonia) → CN (methylamine) + CC(=O)c1cccc(NC(=O)CC=O)c1: ΔH 19.2 kcal/mol
  broken: C-C in CC(=O)CC(=O)Nc1cccc(C(C)=O)c1 86.9, N-H in N (ammonia) 107.2
  formed: C-N in CN (methylamine) 84.2, C-H in CC(=O)c1cccc(NC(=O)CC=O)c1 90.7

CC(=O)CC(=O)Nc1cccc(C(C)C)c1 + CCl (chloromethane) → CNc1cccc(C(C)C)c1 + CC(=O)CC(=O)Cl: ΔH 15.3 kcal/mol
  broken: N-C in CC(=O)CC(=O)Nc1cccc(C(C)C)c1 86.5, C-Cl in CCl (chloromethane) 83.6
  formed: N-C in CNc1cccc(C(C)C)c1 71.8, C-Cl in CC(=O)CC(=O)Cl 83.0

CC(=O)CC(=O)Nc1cccc(CN)c1 + N (ammonia) → CC(N)=O (acetamide) + CC(=O)Nc1cccc(CN)c1: ΔH -8.1 kcal/mol
  broken: C-C in CC(=O)CC(=O)Nc1cccc(CN)c1 80.6, N-H in N (ammonia) 107.2
  formed: C-N in CC(N)=O (acetamide) 98.0, C-H in CC(=O)Nc1cccc(CN)c1 97.9